# Calculated geometry and vibrations (isolated molecules, Å, at the energy minimum)

## NC[C@H]1CCC[C@@H](C=O)O1, C7H13NO2

23
NC[C@H]1CCC[C@@H](C=O)O1 C7H13NO2
H -1.88 0.71 -2.30
C -0.40 0.74 2.14
N 0.34 -0.11 3.07
H 0.44 0.36 3.96
H 0.05 1.72 1.97
H -1.86 -0.84 -1.48
H 0.15 -0.71 -2.92
H 3.02 -0.74 -0.43
H 1.27 -0.25 2.70
C 0.09 -0.12 -2.01
H 0.59 0.84 -2.20
O 2.70 -1.43 -2.31
H -1.41 0.90 2.53
C -1.36 0.81 -0.20
C 0.86 -0.83 -0.90
H -0.94 -0.95 0.96
O 0.81 -0.11 0.31
H -0.95 1.82 -0.30
H 0.43 -1.83 -0.75
C 2.32 -1.02 -1.24
C -1.34 0.12 -1.56
C -0.52 0.05 0.80
H -2.38 0.90 0.18

Harmonic vibrations (cm^-1): 43, 103, 125, 147, 179, 228, 278, 290, 367, 407, 458, 474, 486, 536, 640, 816, 849, 866, 874, 912, 921, 961, 1001, 1051, 1070, 1090, 1118, 1137, 1151, 1165, 1198, 1218, 1237, 1286, 1306, 1324, 1333, 1344, 1376, 1387, 1395, 1401, 1416, 1455, 1480, 1488, 1502, 1507, 1653, 1787, 2949, 2959, 2981, 2993, 3028, 3034, 3044, 3077, 3087, 3092, 3111, 3513, 3599
Zero-point energy: 528.2 kJ/mol
Entropy at 298.15 K (vibrations below 60 cm^-1 counted as 60): 413.2 J/(mol K)
Rotational constants (GHz): 1.997, 0.930, 0.664

## N#C[C@H]1C[C@]1(N)C#Cc1ncnn1C(F)F, C9H7F2N5

23
N#C[C@H]1C[C@]1(N)C#Cc1ncnn1C(F)F C9H7F2N5
F -0.70 -2.99 -0.73
F 0.95 -2.22 -1.88
N 2.13 -3.50 0.94
C -0.28 0.55 0.28
C 0.63 -3.05 -0.88
H 0.68 2.88 -0.50
H -2.94 0.75 -0.31
H -2.12 3.38 0.74
C 2.53 -2.80 1.98
C -0.40 2.91 -0.57
C 0.41 -0.38 0.63
C -0.91 3.64 -1.70
C -1.17 2.86 0.72
C 1.21 -1.48 1.02
H 0.94 -4.06 -1.11
N -1.29 4.23 -2.62
N -2.33 1.34 -0.86
H 3.23 -3.20 2.69
N 1.28 -2.65 0.32
H -0.59 2.87 1.63
C -1.13 1.64 -0.14
N 2.00 -1.56 2.08
H -2.13 0.85 -1.73

Harmonic vibrations (cm^-1): 6, 33, 35, 50, 99, 117, 132, 149, 209, 237, 258, 265, 350, 380, 400, 446, 488, 497, 521, 546, 562, 613, 642, 674, 737, 765, 808, 836, 853, 893, 912, 954, 980, 1010, 1070, 1089, 1134, 1137, 1139, 1160, 1211, 1250, 1274, 1296, 1314, 1330, 1390, 1397, 1406, 1435, 1480, 1499, 1559, 1668, 2298, 2309, 3163, 3167, 3200, 3269, 3278, 3510, 3598
Zero-point energy: 421.6 kJ/mol
Entropy at 298.15 K (vibrations below 60 cm^-1 counted as 60): 513.5 J/(mol K)
Rotational constants (GHz): 1.052, 0.257, 0.230

## CC#C[C@@H]1CC[C@H](CC(C)=O)CC1, C12H18O

31
CC#C[C@@H]1CC[C@H](CC(C)=O)CC1 C12H18O
C 0.17 -2.06 -0.42
H 0.27 1.80 4.04
O -1.53 -0.53 3.30
H -0.37 1.17 -1.08
C 0.01 -1.49 -1.84
H 0.28 -1.38 1.62
C 2.19 -0.12 -2.57
C 3.37 0.64 -2.96
C -1.01 1.04 1.57
H -1.92 -0.70 0.77
H 3.82 1.14 -2.10
H -1.33 -0.19 -2.91
C -0.80 1.60 4.07
H -0.68 -2.72 -0.22
H -2.12 1.09 -0.93
H -1.83 1.76 1.40
C -1.21 0.50 -0.87
H -0.11 -2.33 -2.54
C -1.05 -0.07 0.54
C 0.20 -0.95 0.62
H 1.08 -0.32 0.46
C -1.24 -0.61 -1.91
C 1.21 -0.75 -2.25
C -1.15 0.58 3.01
H 3.12 1.40 -3.70
H -0.09 1.63 1.48
H -2.11 -1.24 -1.74
H 4.13 -0.01 -3.40
H -1.31 2.54 3.87
H -1.07 1.22 5.05
H 1.07 -2.66 -0.36

Harmonic vibrations (cm^-1): 8, 34, 43, 68, 100, 106, 117, 169, 226, 239, 298, 301, 307, 338, 402, 426, 436, 472, 511, 555, 602, 621, 763, 793, 801, 825, 861, 894, 925, 955, 965, 996, 1014, 1052, 1057, 1058, 1092, 1099, 1111, 1128, 1163, 1174, 1186, 1202, 1232, 1271, 1297, 1313, 1328, 1346, 1361, 1374, 1384, 1391, 1395, 1404, 1420, 1420, 1454, 1474, 1483, 1486, 1489, 1493, 1494, 1494, 1503, 1774, 2310, 3008, 3014, 3017, 3026, 3028, 3031, 3042, 3046, 3047, 3051, 3067, 3086, 3089, 3091, 3112, 3118, 3120, 3162
Zero-point energy: 718.0 kJ/mol
Entropy at 298.15 K (vibrations below 60 cm^-1 counted as 60): 504.8 J/(mol K)
Rotational constants (GHz): 1.357, 0.380, 0.349

## C#C/C=C\COC, C6H8O

15
C#C/C=C\COC C6H8O
C -1.71 1.06 0.55
H -0.33 -1.69 1.58
H -2.49 1.65 1.02
H -0.64 -1.16 -0.08
C 1.03 -0.69 -2.64
H 2.68 0.53 -0.12
C -0.36 -0.82 0.92
C 0.97 -0.16 0.89
C 1.33 -0.37 -1.52
H -0.85 1.71 0.34
H 1.35 0.20 1.84
O -1.37 0.03 1.45
H -2.08 0.65 -0.39
C 1.72 0.04 -0.21
H 0.76 -0.98 -3.63

Harmonic vibrations (cm^-1): 30, 106, 151, 179, 250, 335, 376, 416, 563, 627, 650, 663, 762, 916, 951, 985, 1006, 1096, 1153, 1186, 1218, 1251, 1321, 1377, 1433, 1479, 1498, 1501, 1518, 1668, 2156, 3004, 3024, 3064, 3094, 3144, 3168, 3186, 3462
Zero-point energy: 322.8 kJ/mol
Entropy at 298.15 K (vibrations below 60 cm^-1 counted as 60): 367.6 J/(mol K)
Rotational constants (GHz): 4.670, 1.591, 1.380